Bonds broken and formed, calculated (gas phase, 298.15 K, bond dissociation enthalpies in kJ/mol, ±2 kJ/mol)

C=CC(=O)CSC + chloromethane (CCl) -> CSCC(C)=O + vinyl chloride (C=CCl)
Broken: C-C in C=CC(=O)CSC 401.4, C-Cl in chloromethane (CCl) 349.7
Formed: C-C in CSCC(C)=O 356.8, C-Cl in vinyl chloride (C=CCl) 396.0
ΔH = 751.1 - 752.8 = -1.7 kJ/mol